Relaxed molecules: computed positions (Å); atoms in the order of the SMILES, hydrogens last

# C=C[C@@H](CC(C)=O)C[C@H](S)C=C

atom	x (Å)	y (Å)	z (Å)
C1	0.07	-1.04	-2.93
C2	0.61	-1.15	-1.71
C3	0.02	-0.56	-0.46
C4	-0.26	-1.67	0.55
C5	-1.11	-1.25	1.73
C6	-1.18	-2.22	2.88
O7	-1.70	-0.19	1.75
C8	0.97	0.48	0.15
C9	1.22	1.68	-0.76
S10	2.65	2.67	-0.18
C11	0.05	2.60	-0.96
C12	-1.09	2.58	-0.27
H13	-0.86	-0.51	-3.08
H14	0.54	-1.48	-3.79
H15	1.55	-1.68	-1.59
H16	-0.93	-0.08	-0.72
H17	-0.80	-2.50	0.06
H18	0.67	-2.11	0.92
H19	-1.39	-3.23	2.52
H20	-1.94	-1.91	3.58
H21	-0.21	-2.26	3.37
H22	1.93	0.00	0.34
H23	0.58	0.82	1.11
H24	1.56	1.33	-1.73
H25	2.04	3.16	0.91
H26	0.20	3.36	-1.72
H27	-1.30	1.84	0.50
H28	-1.86	3.31	-0.47

# C[C@@H](O[N+](=O)[O-])B(O)O

atom	x (Å)	y (Å)	z (Å)
C1	0.59	1.47	0.97
C2	-0.21	0.55	0.06
O3	0.40	0.74	-1.25
N4	-0.11	-0.12	-2.21
O5	0.39	0.02	-3.29
O6	-0.97	-0.90	-1.86
B7	-0.15	-0.97	0.52
O8	-1.13	-1.56	1.26
O9	1.01	-1.64	0.28
H10	1.63	1.14	1.01
H11	0.57	2.50	0.61
H12	0.18	1.44	1.97
H13	-1.24	0.91	-0.01
H14	-1.93	-1.05	1.32
H15	0.98	-2.54	0.61

# C#CCNC(=S)NC1CCC1

atom	x (Å)	y (Å)	z (Å)
C1	-0.99	3.69	-2.02
C2	-0.86	2.53	-2.33
C3	-0.69	1.12	-2.67
N4	-0.19	0.40	-1.52
C5	0.02	-0.93	-1.54
S6	-0.20	-1.86	-2.91
N7	0.44	-1.47	-0.38
C8	0.70	-0.74	0.84
C9	1.18	-1.57	2.04
C10	0.36	-0.63	2.95
C11	-0.48	-0.24	1.71
H12	-1.11	4.71	-1.76
H13	-1.64	0.70	-3.00
H14	0.00	1.01	-3.50
H15	-0.18	0.89	-0.64
H16	0.58	-2.47	-0.40
H17	1.40	0.07	0.64
H18	0.73	-2.57	2.01
H19	2.25	-1.66	2.19
H20	0.96	0.20	3.30
H21	-0.16	-1.08	3.79
H22	-0.80	0.79	1.61
H23	-1.34	-0.90	1.59

# C[Si](C)(C)[C@@H]1N[C@@H]1C(N)=O

atom	x (Å)	y (Å)	z (Å)
C1	0.88	-1.79	2.00
Si2	0.51	-0.86	0.42
C3	1.93	0.29	0.04
C4	0.22	-2.07	-0.96
C5	-1.08	0.10	0.80
N6	-2.31	-0.01	-0.02
C7	-1.62	1.27	0.05
C8	-0.89	1.71	-1.17
N9	-0.64	3.04	-1.25
O10	-0.55	0.92	-2.04
H11	0.06	-2.46	2.26
H12	1.79	-2.39	1.89
H13	1.04	-1.10	2.83
H14	2.06	1.03	0.83
H15	1.79	0.81	-0.90
H16	2.86	-0.28	-0.03
H17	-0.63	-2.72	-0.74
H18	0.03	-1.56	-1.90
H19	1.10	-2.71	-1.09
H20	-1.33	0.13	1.86
H21	-2.05	-0.42	-0.91
H22	-2.14	2.04	0.60
H23	-0.92	3.67	-0.53
H24	-0.13	3.38	-2.05